Calculated tautomeric equilibria (gas phase, 298.15 K, machine-learned potential, ±2 kJ/mol):

| tautomer A | tautomer B | ΔH (A to B) (kJ/mol) | ΔG (A to B) (kJ/mol) |
| --- | --- | --- | --- |
| CS(=O)(=O)C=C(O)OCN | CS(=O)(=O)CC(=O)OCN | -58 | -62 |
| CCC(O)N=C(O)c1ccccc1 | CCC(O)NC(=O)c1ccccc1 | -53 | -54 |